# Computed deprotonation enthalpies (gas phase, 298.15 K, machine-learned potential, ±0.5 kcal/mol)

## CS(=O)COCOCc1ccncc1

| ion formed | atom | deprotonation enthalpy (kcal/mol) |
| --- | --- | --- |
| CS(=O)[CH-]OCOCc1ccncc1 | C | 366.0 |
| [CH2-]S(=O)COCOCc1ccncc1 | C | 366.7 |

## C=C(O)CC(C)C

| ion formed | atom | deprotonation enthalpy (kcal/mol) |
| --- | --- | --- |
| C=C([O-])CC(C)C | O | 355.2 |